Conformers (calculated, gas phase, atoms numbered as in the SMILES, hydrogens last, ±0.4 kJ/mol)

N#C[C@@H]1CSCC[C@H](Oc2ncn(C(=O)Nc3nn[nH]n3)n2)C1:

conformer: shape | energy above the lowest (kJ/mol)
1: C7-C8-O9-C10 164°; C8-O9-C10-N11 -4°; C12-N13-C14-O15 0°; N13-C14-N16-C17 179°; C14-N16-C17-N18 177° | 0.0
2: C7-C8-O9-C10 161°; C8-O9-C10-N11 -3°; C12-N13-C14-O15 -4°; N13-C14-N16-C17 -178°; C14-N16-C17-N18 175° | 8.9
3: C7-C8-O9-C10 78°; C8-O9-C10-N11 6°; C12-N13-C14-O15 -1°; N13-C14-N16-C17 -179°; C14-N16-C17-N18 3° | 9.4
4: C7-C8-O9-C10 73°; C8-O9-C10-N11 4°; C12-N13-C14-O15 -1°; N13-C14-N16-C17 -180°; C14-N16-C17-N18 -179° | 10.1
5: C7-C8-O9-C10 73°; C8-O9-C10-N11 5°; C12-N13-C14-O15 -1°; N13-C14-N16-C17 -179°; C14-N16-C17-N18 3° | 15.9

O=C(O)/C=C/c1cccc(CO)c1:

1: O1-C2-O3-H14 0°; O1-C2-C4-C5 1°; C4-C5-C6-C7 -175°; C9-C10-C11-O12 144°; C10-C11-O12-H22 -59° | 0.0
2: O1-C2-O3-H14 0°; O1-C2-C4-C5 0°; C4-C5-C6-C7 -4°; C9-C10-C11-O12 -161°; C10-C11-O12-H22 -174° | 3.4
3: O1-C2-O3-H14 0°; O1-C2-C4-C5 0°; C4-C5-C6-C7 178°; C9-C10-C11-O12 27°; C10-C11-O12-H22 -173° | 3.5
4: O1-C2-O3-H14 0°; O1-C2-C4-C5 179°; C4-C5-C6-C7 1°; C9-C10-C11-O12 -168°; C10-C11-O12-H22 -177° | 4.4

O=C(O)/C=C\c1cccc(CO)c1:

1: O1-C2-O3-H14 0°; O1-C2-C4-C5 -2°; C4-C5-C6-C7 -144°; C9-C10-C11-O12 94°; C10-C11-O12-H22 50° | 0.0
2: O1-C2-O3-H14 0°; O1-C2-C4-C5 -3°; C4-C5-C6-C7 178°; C9-C10-C11-O12 -43°; C10-C11-O12-H22 -59° | 0.1
3: O1-C2-O3-H14 0°; O1-C2-C4-C5 3°; C4-C5-C6-C7 179°; C9-C10-C11-O12 0°; C10-C11-O12-H22 -179° | 3.0
4: O1-C2-O3-H14 0°; O1-C2-C4-C5 0°; C4-C5-C6-C7 0°; C9-C10-C11-O12 -178°; C10-C11-O12-H22 -179° | 4.3
5: O1-C2-O3-H14 -2°; O1-C2-C4-C5 154°; C4-C5-C6-C7 142°; C9-C10-C11-O12 140°; C10-C11-O12-H22 -58° | 6.8